# Electron affinities of radicals, computed (isolated molecules, 298.15 K, ±0.5 kcal/mol)

radical: anion, electron affinity (kcal/mol)
[CH2]C(=O)C=COC(C=C)OC: C=CC(OC)OC=CC([CH2-])=O, 44.8